**Proton affinities (calculated, isolated molecules, 298.15 K, from a machine-learned potential, ±2 kJ/mol)**

C=CCC=NCC(=O)O

ion formed,atom,proton affinity (kJ/mol)
C=CCC=[NH+]CC(=O)O,N,939.1

C=CCC=NCC(C)=O

ion formed,atom,proton affinity (kJ/mol)
C=CCC=[NH+]CC(C)=O,N,954.7

C=CCC=NCC=C

ion formed,atom,proton affinity (kJ/mol)
C=CCC=[NH+]CC=C,N,954.5

C=CCC=NCCC

ion formed,atom,proton affinity (kJ/mol)
C=CCC=[NH+]CCC,N,958.6

C=CCC=NCS

ion formed,atom,proton affinity (kJ/mol)
C=CCC=[NH+]CS,N,924.8
C=CCC=NC[SH2+],S,801.8

C=CCC=NCS(C)(=O)=O

ion formed,atom,proton affinity (kJ/mol)
C=CCC=[NH+]CS(C)(=O)=O,N,913.9

C=CCC=NCc1ccccc1

ion formed,atom,proton affinity (kJ/mol)
C=CCC=[NH+]Cc1ccccc1,N,953.0

C=CCN=CCC(=O)OC

ion formed,atom,proton affinity (kJ/mol)
C=CC[NH+]=CCC(=O)OC,N,964.0